**Geometry and vibrations, computed (isolated molecules, Å, at the energy minimum)**

C1C[C@@H]2CC[C@H]3CC[C@@]23C1, C10H16

Vibrational wavenumbers, cm⁻¹: 61, 169, 210, 264, 300, 378, 393, 432, 536, 603, 625, 668, 732, 805, 820, 846, 852, 865, 909, 938, 944, 958, 989, 1002, 1012, 1013, 1048, 1052, 1073, 1127, 1148, 1163, 1187, 1217, 1219, 1230, 1236, 1246, 1264, 1267, 1293, 1309, 1322, 1329, 1331, 1343, 1347, 1358, 1375, 1480, 1487, 1489, 1495, 1498, 1511, 1512, 3021, 3026, 3033, 3034, 3038, 3046, 3049, 3065, 3075, 3081, 3084, 3091, 3094, 3098, 3100, 3124
Zero-point energy: 630 kJ/mol
Entropy at 298.15 K (vibrations below 60 cm^-1 counted as 60): 373.6 J/(mol K)
Rotational constants (GHz): 2.097, 1.400, 1.068

26
C1C[C@@H]2CC[C@H]3CC[C@@]23C1
C 1.480 -0.180 0.159
C 0.362 0.431 1.927
H -0.258 1.271 2.238
H 0.414 -0.288 2.745
H 1.392 -0.337 -1.985
C -1.627 -0.314 -1.229
H -0.935 -1.963 1.600
H -2.813 -0.919 0.462
H -2.461 0.180 -1.727
H -0.027 1.626 -2.249
C 1.761 0.761 1.356
H 0.576 2.333 -0.761
C -0.017 -0.246 0.591
H -1.019 -0.796 -2.000
H -2.465 -2.258 -0.630
C 1.519 0.441 -1.229
H 1.866 1.802 1.054
C -0.758 -1.591 0.591
H -1.415 1.364 0.098
C -2.052 -1.349 -0.193
H 2.610 0.497 1.982
C -0.762 0.660 -0.424
C 0.312 1.389 -1.240
H 2.011 -1.129 0.231
H 2.459 0.953 -1.441
H -0.152 -2.339 0.072

CC(=O)CC/C(=N\O)OC(F)(F)F, C6H8F3NO3

Vibrational wavenumbers, cm⁻¹: 22, 28, 37, 72, 93, 109, 132, 155, 189, 299, 308, 348, 376, 384, 416, 455, 475, 548, 592, 613, 636, 667, 740, 759, 837, 870, 921, 950, 971, 1040, 1080, 1084, 1188, 1194, 1245, 1255, 1278, 1287, 1318, 1346, 1395, 1410, 1424, 1462, 1476, 1484, 1487, 1741, 1778, 3038, 3047, 3081, 3097, 3116, 3154, 3166, 3849
Zero-point energy: 392 kJ/mol
Entropy at 298.15 K (vibrations below 60 cm^-1 counted as 60): 494.6 J/(mol K)
Rotational constants (GHz): 1.442, 0.362, 0.329

21
CC(=O)CC/C(=N\O)OC(F)(F)F
C 0.743 -1.886 2.937
C -0.646 2.958 -1.708
H -1.780 -0.211 0.032
H 1.201 -0.798 0.423
H 1.711 -2.217 2.561
H 1.591 -0.657 -3.070
H 0.908 -0.955 3.480
H -0.843 -1.382 -0.892
O 1.015 -0.727 -2.305
F 0.630 3.284 -1.557
N 0.484 0.571 -2.226
F -1.386 3.934 -1.209
H 0.289 0.369 1.352
C -0.196 -1.655 1.783
F -0.907 2.855 -3.000
C -0.789 -0.442 -0.348
H 0.331 -2.637 3.603
C 0.202 -0.572 0.803
C -0.364 0.634 -1.284
O -1.212 -2.298 1.638
O -0.982 1.835 -1.013

CC(=O)NCc1cc[nH]c1, C7H10N2O

Vibrational wavenumbers, cm⁻¹: 40, 48, 70, 74, 195, 228, 330, 354, 435, 478, 504, 614, 633, 644, 651, 709, 741, 824, 847, 854, 905, 973, 996, 1026, 1058, 1076, 1087, 1104, 1159, 1247, 1281, 1306, 1325, 1392, 1406, 1435, 1476, 1477, 1480, 1494, 1524, 1550, 1606, 1739, 3057, 3074, 3129, 3140, 3151, 3241, 3273, 3276, 3655, 3693
Zero-point energy: 437 kJ/mol
Entropy at 298.15 K (vibrations below 60 cm^-1 counted as 60): 417.7 J/(mol K)
Rotational constants (GHz): 3.037, 0.756, 0.696

20
CC(=O)NCc1cc[nH]c1
H 3.130 -0.380 1.754
H -1.243 3.426 -0.456
H 1.098 -1.729 -0.519
H -0.823 1.587 1.210
H 3.037 -1.698 0.564
C -1.085 0.250 -0.549
H -1.475 -0.079 -2.730
H 2.768 -2.016 2.286
N -1.233 2.456 -0.707
H -1.396 -1.244 0.947
C -0.875 -1.126 0.000
C -1.350 0.600 -1.904
C -1.019 1.424 0.165
N 0.523 -1.448 0.254
C 2.614 -1.298 1.484
O 0.529 -0.444 2.278
H -1.265 -1.868 -0.695
C -1.437 1.969 -1.969
H -1.634 2.626 -2.796
C 1.137 -1.008 1.382

CN(C)C(=C=O)Cc1ccc([N+](=O)[O-])cc1, C11H12N2O3

Vibrational wavenumbers, cm⁻¹: 24, 34, 40, 48, 60, 106, 121, 174, 205, 244, 249, 269, 301, 354, 377, 392, 417, 419, 469, 508, 529, 575, 640, 653, 683, 697, 723, 779, 816, 850, 870, 879, 908, 981, 988, 995, 1036, 1060, 1116, 1121, 1134, 1155, 1184, 1197, 1204, 1230, 1245, 1302, 1328, 1336, 1350, 1386, 1396, 1444, 1448, 1470, 1474, 1489, 1503, 1505, 1522, 1534, 1584, 1648, 1655, 2148, 2960, 2968, 3038, 3080, 3082, 3093, 3134, 3136, 3182, 3196, 3234, 3234
Zero-point energy: 574 kJ/mol
Entropy at 298.15 K (vibrations below 60 cm^-1 counted as 60): 526.7 J/(mol K)
Rotational constants (GHz): 1.184, 0.252, 0.236

28
CN(C)C(=C=O)Cc1ccc([N+](=O)[O-])cc1
H -3.499 -1.061 -0.887
O -0.108 3.945 1.262
H 0.406 0.686 -1.369
H 2.099 0.898 -1.837
C -1.938 -0.333 0.417
C -1.768 -2.316 -0.892
N -2.359 -3.250 -1.857
H 0.743 -0.040 2.454
H -0.774 0.855 2.530
H 1.055 -1.843 0.879
H 3.696 1.670 -0.216
C -0.655 -0.552 0.921
H -2.494 0.539 0.734
N 1.689 1.272 0.174
C 0.621 1.573 1.079
C 0.198 2.822 1.180
C 1.290 1.303 -1.229
C 0.057 -1.674 0.499
H 3.181 1.983 1.449
O -1.681 -4.203 -2.212
O -3.494 -3.018 -2.249
C 2.891 2.061 0.404
H 1.069 2.321 -1.577
H 0.044 -3.436 -0.754
C -0.493 -2.565 -0.413
C -0.022 0.452 1.850
H 2.756 3.124 0.155
C -2.508 -1.213 -0.491

C1CO[C@@H]2NCO[C@@H]3CC[C@@]32C1, C9H15NO2

Vibrational wavenumbers, cm⁻¹: 126, 158, 203, 240, 283, 324, 346, 384, 410, 422, 448, 495, 548, 588, 650, 709, 729, 833, 868, 881, 889, 902, 911, 946, 956, 993, 1018, 1026, 1046, 1066, 1113, 1128, 1133, 1155, 1161, 1190, 1203, 1217, 1227, 1248, 1253, 1273, 1288, 1305, 1318, 1332, 1353, 1359, 1373, 1384, 1398, 1419, 1450, 1466, 1475, 1485, 1491, 1500, 1510, 1523, 2828, 2905, 2982, 3017, 3024, 3045, 3075, 3080, 3084, 3094, 3116, 3126, 3140, 3154, 3525
Zero-point energy: 630 kJ/mol
Entropy at 298.15 K (vibrations below 60 cm^-1 counted as 60): 391.4 J/(mol K)
Rotational constants (GHz): 1.575, 0.954, 0.704

27
C1CO[C@@H]2NCO[C@@H]3CC[C@@]32C1
H -0.707 1.480 1.755
H 1.434 -1.585 -2.126
C 0.079 2.410 -0.040
H 1.018 1.227 1.509
H 0.153 -1.293 2.135
C 0.053 1.283 0.996
N 0.724 -1.478 -1.411
C -1.714 -0.179 -0.109
O -0.222 -2.486 0.479
H 1.832 -0.079 -0.295
C 0.844 -0.185 -0.792
C -0.219 -0.031 0.276
H -2.537 -1.873 1.167
C 1.031 2.082 -1.182
H -0.921 2.553 -0.450
H 0.954 2.812 -1.984
C -1.910 -0.986 1.198
H 0.946 -3.465 -0.827
H 1.804 -2.303 0.224
H -2.204 -0.352 2.033
C 0.891 -2.480 -0.372
H 0.383 3.351 0.421
H 2.066 2.077 -0.815
O 0.741 0.820 -1.769
H -1.835 -0.797 -0.994
C -0.403 -1.267 1.192
H -2.282 0.742 -0.218

C1CO[C@@H]2NCO[C@H]3CC[C@@]32C1, C9H15NO2

Vibrational wavenumbers, cm⁻¹: 122, 166, 195, 253, 281, 301, 354, 390, 426, 466, 492, 537, 584, 591, 654, 677, 713, 824, 835, 838, 860, 872, 900, 902, 942, 979, 989, 1029, 1046, 1056, 1096, 1107, 1135, 1156, 1170, 1186, 1191, 1215, 1222, 1233, 1253, 1269, 1290, 1296, 1319, 1352, 1358, 1379, 1394, 1403, 1415, 1440, 1484, 1491, 1504, 1508, 1512, 1514, 1532, 1543, 2931, 2950, 2994, 3040, 3043, 3068, 3080, 3084, 3087, 3096, 3119, 3129, 3141, 3153, 3543
Zero-point energy: 632 kJ/mol
Entropy at 298.15 K (vibrations below 60 cm^-1 counted as 60): 390.6 J/(mol K)
Rotational constants (GHz): 1.407, 0.986, 0.713

27
C1CO[C@@H]2NCO[C@H]3CC[C@@]32C1
H 1.875 -0.876 -1.753
C -0.839 1.407 0.340
H -2.547 -0.591 0.084
H 1.309 -2.744 0.583
H 0.793 2.754 -0.299
H -0.001 -1.167 1.289
H 1.703 -0.004 1.181
H 2.978 -1.378 -0.483
N -1.911 -0.840 0.829
O -1.111 1.362 1.714
C 0.039 0.303 -0.192
H 1.286 -3.125 -1.147
H -0.946 0.951 -2.117
H 0.830 1.075 -2.172
C 1.078 -2.350 -0.414
H -1.539 -0.304 2.807
C 1.940 -1.111 -0.689
C -0.185 2.404 -0.618
H -0.788 3.233 -0.979
H -2.964 0.458 2.047
C -1.930 0.148 1.900
C -0.559 -1.002 0.353
H 2.133 0.992 -0.205
C -0.046 1.123 -1.531
O -0.331 -2.108 -0.475
H -1.802 1.250 -0.164
C 1.530 0.141 0.113